# Bond dissociation enthalpies (computed, isolated molecules, 298.15 K, from a machine-learned potential, ±0.4 kcal/mol)

## CN=C(S)CCN

bond	radicals formed	bond dissociation enthalpy (kcal/mol)
C-C	[CH2]C(S)=NC + [CH2]N	75.1
C-N	methyl radical ([CH3]) + [N]=C(S)CCN	76.0
C-S	CN=[C]CCN + sulfanyl radical ([SH])	76.4
S-H	CN=C([S])CCN + hydrogen atom ([H])	85.2
C-N	[CH2]CC(S)=NC + amino radical ([NH2])	86.4
C-H	[CH2]N=C(S)CCN + hydrogen atom ([H])	87.8
C-C	CN=[C]S + [CH2]CN	88.7
C-H	CN=C(S)[CH]CN + hydrogen atom ([H])	91.4
C-H	CN=C(S)C[CH]N + hydrogen atom ([H])	91.8
N-H	CN=C(S)CC[NH] + hydrogen atom ([H])	99.5

## CN=C([SiH3])CO

bond	radicals formed	bond dissociation enthalpy (kcal/mol)
C-N	methyl radical ([CH3]) + [N]=C([SiH3])CO	71.6
C-H	CN=C([SiH3])[CH]O + hydrogen atom ([H])	77.3
C-C	CN=[C][SiH3] + [CH2]O	79.7
C-Si	CN=[C]CO + [SiH3]	81.2
C-O	[CH2]C([SiH3])=NC + hydroxyl radical ([OH])	85.6
C-H	[CH2]N=C([SiH3])CO + hydrogen atom ([H])	87.9
Si-H	CN=C([SiH2])CO + hydrogen atom ([H])	90.1
O-H	CN=C([SiH3])C[O] + hydrogen atom ([H])	108.5

## CN=CCB(O)O

bond	radicals formed	bond dissociation enthalpy (kcal/mol)
C-N	methyl radical ([CH3]) + [N]=CCB(O)O	77.4
C-H	CN=C[CH]B(O)O + hydrogen atom ([H])	86.9
C-H	[CH2]N=CCB(O)O + hydrogen atom ([H])	89.9
C-C	[CH]=NC + [CH2]B(O)O	91.8
C-H	CN=[C]CB(O)O + hydrogen atom ([H])	97.7
C-B	[CH2]C=NC + O[B]O	98.6
O-H	CN=CCB([O])O + hydrogen atom ([H])	116.3
B-O	CN=CC[B]O + hydroxyl radical ([OH])	150.4

## CN=CCC(=O)OC

bond	radicals formed	bond dissociation enthalpy (kcal/mol)
C-N	methyl radical ([CH3]) + COC(=O)CC=[N]	75.2
C-C	[CH2]C=NC + CO[C]=O	81.7
C-C	[CH]=NC + [CH2]C(=O)OC	85.5
C-H	CN=C[CH]C(=O)OC + hydrogen atom ([H])	85.8
C-O	CN=CCC([O])=O + methyl radical ([CH3])	88.5
C-H	[CH2]N=CCC(=O)OC + hydrogen atom ([H])	89.1
C-H	CN=[C]CC(=O)OC + hydrogen atom ([H])	98.6
C-H	[CH2]OC(=O)CC=NC + hydrogen atom ([H])	99.6
C-O	CN=CC[C]=O + methoxy radical (C[O])	100.4

## CN=CCC(F)(F)F

bond	radicals formed	bond dissociation enthalpy (kcal/mol)
C-N	methyl radical ([CH3]) + [N]=CCC(F)(F)F	76.1
C-C	[CH2]C=NC + F[C](F)F	88.8
C-H	[CH2]N=CCC(F)(F)F + hydrogen atom ([H])	89.0
C-C	[CH]=NC + [CH2]C(F)(F)F	91.7
C-H	CN=C[CH]C(F)(F)F + hydrogen atom ([H])	92.1
C-H	CN=[C]CC(F)(F)F + hydrogen atom ([H])	98.0
C-F	CN=CC[C](F)F + fluorine atom ([F])	127.5

## CN=CCC(F)F

bond	radicals formed	bond dissociation enthalpy (kcal/mol)
C-N	methyl radical ([CH3]) + [N]=CCC(F)F	75.4
C-C	[CH2]C=NC + F[CH]F	83.9
C-H	[CH2]N=CCC(F)F + hydrogen atom ([H])	89.6
C-C	[CH]=NC + [CH2]C(F)F	91.5
C-H	CN=C[CH]C(F)F + hydrogen atom ([H])	92.4
C-H	CN=[C]CC(F)F + hydrogen atom ([H])	97.3
C-H	CN=CC[C](F)F + hydrogen atom ([H])	101.8
C-F	CN=CC[CH]F + fluorine atom ([F])	121.6